Geometry and vibrations of CC[C@H]1C=C1c1ccc(C)cc1, C12H14, calculated (isolated molecules, Å, at the energy minimum)

26
CC[C@H]1C=C1c1ccc(C)cc1 C12H14
C 1.7479 0.3138 2.3198
H 0.1566 0.0510 -2.6986
H 1.2751 2.3456 1.8262
C 2.8375 0.6699 3.2909
H -0.8364 -1.1082 -3.5680
H 3.8026 0.7284 2.7860
C -0.2615 -0.3599 0.4681
H 2.9213 -0.0780 4.0772
H 2.6483 1.6360 3.7552
H -2.7982 0.4519 -3.4083
C -1.9554 0.5389 -2.7177
C 1.4283 -1.0222 2.0629
C -2.0281 -1.5651 -1.1118
H -0.4776 0.4588 -4.2943
C 0.4409 -1.3588 1.1508
C 1.0460 1.3049 1.6361
H -2.2795 -2.5895 -1.3146
H -3.2334 0.3038 -0.9547
C -0.7067 -0.0466 -3.3575
C -1.3036 -0.6918 -0.4724
C -2.3342 -0.1191 -1.4022
H -0.4893 1.7519 0.1978
C 0.0539 0.9760 0.7206
H -1.8126 1.6094 -2.5462
H 1.9587 -1.8047 2.5905
H 0.1994 -2.3965 0.9644

Frequencies (harmonic, cm-1): 20, 43, 49, 88, 107, 171, 246, 251, 287, 342, 369, 409, 423, 490, 508, 613, 636, 653, 700, 740, 791, 810, 837, 841, 852, 901, 967, 986, 991, 1009, 1018, 1039, 1042, 1064, 1099, 1127, 1141, 1187, 1204, 1242, 1263, 1300, 1316, 1336, 1350, 1395, 1417, 1425, 1438, 1496, 1497, 1500, 1502, 1510, 1545, 1613, 1658, 1799, 3019, 3036, 3038, 3053, 3058, 3105, 3108, 3118, 3128, 3172, 3172, 3190, 3192, 3274
Zero-point energy: 6.032 eV
Entropy at 298.15 K (vibrations below 60 cm^-1 counted as 60): 457.6 J/(mol K)
Rotational constants (GHz): 2.358, 0.463, 0.430